## Computed conformers (gas phase, atoms numbered as in the SMILES, hydrogens last, ±0.4 kJ/mol)

### N#C[C@H](O)/C=C/C(=O)C(=O)O

| conformer | shape | ΔE (kJ/mol) |
| --- | --- | --- |
| 1 | C2-C3-O4-H13 -62°; C2-C3-C5-C6 1°; C5-C6-C7-O8 3°; C6-C7-C9-O10 0°; C7-C9-O11-H16 0°; hydrogen bond O11-H···O8 2.03 Å | 0.00 |
| 2 | C2-C3-O4-H13 58°; C2-C3-C5-C6 124°; C5-C6-C7-O8 -2°; C6-C7-C9-O10 1°; C7-C9-O11-H16 0°; hydrogen bond O11-H···O8 2.02 Å | 0.03 |
| 3 | C2-C3-O4-H13 -65°; C2-C3-C5-C6 0°; C5-C6-C7-O8 179°; C6-C7-C9-O10 0°; C7-C9-O11-H16 0°; hydrogen bond O11-H···O8 1.96 Å | 0.26 |
| 4 | C2-C3-O4-H13 58°; C2-C3-C5-C6 122°; C5-C6-C7-O8 174°; C6-C7-C9-O10 -2°; C7-C9-O11-H16 0°; hydrogen bond O11-H···O8 1.95 Å | 0.56 |
| 5 | C2-C3-O4-H13 63°; C2-C3-C5-C6 -7°; C5-C6-C7-O8 4°; C6-C7-C9-O10 -1°; C7-C9-O11-H16 0°; hydrogen bond O11-H···O8 2.02 Å | 2.57 |

### O=S(=O)(N[C@H]1CCC[C@H]2COCC[C@H]2C1)[C@H]1CCCc2ncoc21

| conformer | shape | ΔE (kJ/mol) |
| --- | --- | --- |
| 1 | O1-S2-N4-C5 176°; S2-N4-C5-C6 147°; O1-S2-C16-C17 -70°; C8 on C9 axial; C15 on C14 equatorial | 0.00 |
| 2 | O1-S2-N4-C5 173°; S2-N4-C5-C6 107°; O1-S2-C16-C17 -71°; C8 on C9 axial; C15 on C14 equatorial | 2.48 |
| 3 | O1-S2-N4-C5 -14°; S2-N4-C5-C6 82°; O1-S2-C16-C17 174°; C8 on C9 axial; C15 on C14 equatorial | 10.78 |
| 4 | O1-S2-N4-C5 176°; S2-N4-C5-C6 147°; O1-S2-C16-C17 -70°; C8 on C9 equatorial; C15 on C14 axial | 11.97 |

### CC(C)O[C@H](N(CCl)c1ncon1)S(=O)(=O)Nc1ccnnn1

| conformer | shape | ΔE (kJ/mol) |
| --- | --- | --- |
| 1 | C1-C2-O4-C5 66°; C2-O4-C5-N6 -102°; O4-C5-N6-C7 -52°; C5-N6-C7-Cl8 -98°; C5-N6-C9-N10 -177° | 0.00 |
| 2 | C1-C2-O4-C5 -172°; C2-O4-C5-N6 -104°; O4-C5-N6-C7 -51°; C5-N6-C7-Cl8 -96°; C5-N6-C9-N10 -178° | 0.11 |
| 3 | C1-C2-O4-C5 74°; C2-O4-C5-N6 -136°; O4-C5-N6-C7 -28°; C5-N6-C7-Cl8 90°; C5-N6-C9-N10 -174° | 4.00 |
| 4 | C1-C2-O4-C5 -173°; C2-O4-C5-N6 -113°; O4-C5-N6-C7 -39°; C5-N6-C7-Cl8 98°; C5-N6-C9-N10 -177° | 5.32 |
| 5 | C1-C2-O4-C5 166°; C2-O4-C5-N6 -112°; O4-C5-N6-C7 -35°; C5-N6-C7-Cl8 -91°; C5-N6-C9-N10 175° | 11.82 |

### CN(C)[C@](O)(C#N)CN

| conformer | shape | ΔE (kJ/mol) |
| --- | --- | --- |
| 1 | C1-N2-C4-O5 178°; N2-C4-O5-H16 83°; N2-C4-C8-N9 -67°; C4-C8-N9-H19 72°; hydrogen bond O5-H···N9 2.08 Å | 0.00 |
| 2 | C1-N2-C4-O5 -179°; N2-C4-O5-H16 155°; N2-C4-C8-N9 -166°; C4-C8-N9-H19 -84°; hydrogen bond O5-H···N9 2.02 Å | 2.47 |
| 3 | C1-N2-C4-O5 55°; N2-C4-O5-H16 105°; N2-C4-C8-N9 -95°; C4-C8-N9-H19 94°; hydrogen bond O5-H···N9 1.93 Å | 9.95 |
| 4 | C1-N2-C4-O5 -177°; N2-C4-O5-H16 -163°; N2-C4-C8-N9 -56°; C4-C8-N9-H19 57° | 15.30 |